Isomers (calculated, isolated molecules, 298.15 K)

C9H10S (±0.2 kcal/mol)

isomer,ΔH relative to the lowest isomer listed (kcal/mol)
C=C(/C=C\C)c1cccs1,2.4
C=C(/C=C/C)c1cccs1,0.0

C15H22N2O4 (±0.9 kcal/mol)

isomer,ΔH relative to the lowest isomer listed (kcal/mol)
CC(C)(C)c1cccn1/C=C/[C@]12COO[C@H]1N[C@@H](CO)O2,14.9
CCC[C@H](Oc1conn1)[C@]12[C@H]([C@@H](C)CC[C@H]1C=O)[C@H]2O,3.4
CC(=O)N(C#C[C@]1(N(C)C(C)C)O[C@@]1(C)O)C(=O)C1CC1,0.0

C7H8N2O (±0.2 kcal/mol)

isomer,ΔH relative to the lowest isomer listed (kcal/mol)
C=C[C@H](C#N)N/C=C/C=O,4.1
C=C[C@H](C#N)N/C=C\C=O,0.0

C6H11NO2 (±0.4 kcal/mol)

isomer,ΔH relative to the lowest isomer listed (kcal/mol)
COC/C(C)=C\C(N)=O,13.7
C/C(=C/CN)CC(=O)O,0.0

C3H8O2Si (±0.16 kcal/mol)

isomer,ΔH relative to the lowest isomer listed (kcal/mol)
OC[C@H]1O[C@H]1[SiH3],0.6
OC[C@H]1O[C@@H]1[SiH3],0.0

C14H22N6O3 (±1 kcal/mol)

isomer,ΔH relative to the lowest isomer listed (kcal/mol)
CCC[C@]1(C#N)CCCCO[C@@H]1/N=N/[C@](C)(CO)c1nnon1,120.1
CNc1cnn(C(=O)N[C@H]2COC[C@]3(/C=N/O)CCNC[C@H]23)c1,69.8
CC(C)(C)[C@H](Oc1nnc(C(=O)O)[nH]1)c1nncn1C(C)(C)C,25.9
CC(=O)N(c1cnc(N(C[C@H]2CCOC2)C(N)=O)nn1)C(C)C,25.5
CC(=O)Nc1cc(NC(=O)N[C@H]2CCC[C@H]3OC[C@H](N)[C@H]32)n[nH]1,0.0